Computed torsional energies of C#CCSSC (gas phase, the rest relaxed at each angle, atoms numbered as in the SMILES, hydrogens last, ±0.4 kJ/mol)

C2-C3-S4-S5 angle (degrees)	energy (kJ/mol)
-150	6
-120	7
-90	2
-60	0
-30	6
0	11
30	6
60	0
90	2
120	7
150	6
180	3